**Calculated reaction enthalpies from bond strengths (isolated molecules, 298.15 K, bond dissociation enthalpies in kJ/mol, ±2 kJ/mol)**

CC(=O)OCCCN + BrBr (bromine) → CC(=O)OC(Br)CCN + Br (hydrogen bromide)
Broken: C-H in CC(=O)OCCCN 409.8, Br-Br in BrBr (bromine) 192.5
Formed: C-Br in CC(=O)OC(Br)CCN 289.4, H-Br in Br (hydrogen bromide) 364.7
ΔH = 602.3 - 654.1 = -51.8 kJ/mol